Vibrations of C#C/C=C\C=N\NC(C)=O, C7H8N2O, computed (isolated molecules, harmonic)

Vibrational wavenumbers, cm⁻¹: 46, 72, 76, 124, 138, 188, 239, 268, 351, 375, 411, 540, 548, 556, 598, 599, 626, 660, 734, 778, 862, 940, 947, 987, 1033, 1064, 1157, 1182, 1238, 1326, 1345, 1414, 1416, 1472, 1483, 1513, 1612, 1653, 1773, 2153, 3068, 3087, 3142, 3181, 3188, 3206, 3460, 3523
Zero-point energy: 361 kJ/mol
Entropy at 298.15 K (vibrations below 60 cm^-1 counted as 60): 430.8 J/(mol K)
Rotational constants (GHz): 3.899, 0.488, 0.435